## Conformers (calculated, gas phase, atoms numbered as in the SMILES, hydrogens last, ±0.004 eV)

### COc1ncc2c(n1)CCCC2

conformer	shape	relative energy (eV)
1	C1-O2-C3-N4 -180°	0.000
2	C1-O2-C3-N4 -1°	0.003
3	C1-O2-C3-N4 -180°	0.150

### C/N=C(/CO)CCC#N

conformer	shape	relative energy (eV)
1	N2-C3-C4-O5 3°; C3-C4-O5-H15 -4°; N2-C3-C6-C7 -78°; C3-C6-C7-C8 -179°; hydrogen bond O5-H···N2 1.99 Å	0.000
2	N2-C3-C4-O5 0°; C3-C4-O5-H15 1°; N2-C3-C6-C7 -74°; C3-C6-C7-C8 -64°; hydrogen bond O5-H···N2 1.99 Å	0.015
3	N2-C3-C4-O5 4°; C3-C4-O5-H15 -3°; N2-C3-C6-C7 -103°; C3-C6-C7-C8 65°; hydrogen bond O5-H···N2 1.97 Å	0.031
4	N2-C3-C4-O5 145°; C3-C4-O5-H15 -67°; N2-C3-C6-C7 -71°; C3-C6-C7-C8 -52°	0.104
5	N2-C3-C4-O5 -101°; C3-C4-O5-H15 62°; N2-C3-C6-C7 112°; C3-C6-C7-C8 -59°	0.142

### O=C(CF)/N=C/CCl

conformer	shape	relative energy (eV)
1	O1-C2-C3-F4 6°; O1-C2-N5-C6 -43°; N5-C6-C7-Cl8 124°	0.000
2	O1-C2-C3-F4 -159°; O1-C2-N5-C6 69°; N5-C6-C7-Cl8 131°	0.010